# Calculated effects of one substituent (gas phase, 298.15 K, from a machine-learned potential, ±0.5 kcal/mol)

## Addition of methanol to the carbonyl group with CO

substituent: molecule; product; reaction enthalpy (kcal/mol)
cyano: N#CC(=O)CCC(=O)O; COC(O)(C#N)CCC(=O)O; -13.7
H: O=CCCC(=O)O; COC(O)CCC(=O)O; -13.0
cyanomethyl: N#CCC(=O)CCC(=O)O; COC(O)(CC#N)CCC(=O)O; -11.2
carboxy: O=C(O)CCC(=O)C(=O)O; COC(O)(CCC(=O)O)C(=O)O; -10.5
4-(trifluoromethyl)phenyl: O=C(O)CCC(=O)c1ccc(C(F)(F)F)cc1; COC(O)(CCC(=O)O)c1ccc(C(F)(F)F)cc1; -9.9
oxiranyl: O=C(O)CCC(=O)C1CO1; COC(O)(CCC(=O)O)C1CO1; -9.2
propargyl: C#CCC(=O)CCC(=O)O; C#CCC(O)(CCC(=O)O)OC; -8.4
ethynyl: C#CC(=O)CCC(=O)O; C#CC(O)(CCC(=O)O)OC; -7.4
dimethylphosphino: CP(C)C(=O)CCC(=O)O; COC(O)(CCC(=O)O)P(C)C; -3.7

## Proton affinity

substituent: molecule; product; proton affinity (kcal/mol)
cyano: N#CNC(N)=S; N#CNC(N)=[SH+]; 197.0
nitro: NC(=S)N[N+](=O)[O-]; NC(=[SH+])N[N+](=O)[O-]; 197.8
fluoro: NC(=S)NF; NC(=[SH+])NF; 201.2
trifluoromethoxy: NC(=S)NOC(F)(F)F; NC(=[SH+])NOC(F)(F)F; 204.0
chloro: NC(=S)NCl; NC(=[SH+])NCl; 207.6
carboxy: NC(=S)NC(=O)O; NC(=[SH+])NC(=O)O; 207.9
difluoromethyl: NC(=S)NC(F)F; NC(=[SH+])NC(F)F; 208.1
bromo: NC(=S)NBr; NC(=[SH+])NBr; 209.6
hydroxy: NC(=S)NO; NC(=[SH+])NO; 211.0
methoxycarbonyl: COC(=O)NC(N)=S; COC(=O)NC(N)=[SH+]; 211.6
fluoromethyl: NC(=S)NCF; NC(=[SH+])NCF; 212.0
carbamoyl: NC(=O)NC(N)=S; NC(=O)NC(N)=[SH+]; 212.5
4-nitrophenyl: NC(=S)Nc1ccc([N+](=O)[O-])cc1; NC(=[SH+])Nc1ccc([N+](=O)[O-])cc1; 212.7
methylsulfinyl: CS(=O)NC(N)=S; CS(=O)NC(N)=[SH+]; 213.3
4-cyanophenyl: N#Cc1ccc(NC(N)=S)cc1; N#Cc1ccc(NC(N)=[SH+])cc1; 213.4
hydroxymethyl: NC(=S)NCO; NC(=[SH+])NCO; 213.6
H: NC(N)=S; NC(N)=[SH+]; 214.0
4-pyridyl: NC(=S)Nc1ccncc1; NC(=[SH+])Nc1ccncc1; 214.3
acetamido: CC(=O)NNC(N)=S; CC(=O)NNC(N)=[SH+]; 215.2
vinyl: C=CNC(N)=S; C=CNC(N)=[SH+]; 215.4
4-(trifluoromethyl)phenyl: NC(=S)Nc1ccc(C(F)(F)F)cc1; NC(=[SH+])Nc1ccc(C(F)(F)F)cc1; 215.6
carboxymethyl: NC(=S)NCC(=O)O; NC(=[SH+])NCC(=O)O; 216.3
oxiranyl: NC(=S)NC1CO1; NC(=[SH+])NC1CO1; 216.5
amino: NNC(N)=S; NNC(N)=[SH+]; 217.8
propargyl: C#CCNC(N)=S; C#CCNC(N)=[SH+]; 218.3
4-chlorophenyl: NC(=S)Nc1ccc(Cl)cc1; NC(=[SH+])Nc1ccc(Cl)cc1; 218.3
isopropenyl: C=C(C)NC(N)=S; C=C(C)NC(N)=[SH+]; 218.5
2-oxopropyl: CC(=O)CNC(N)=S; CC(=O)CNC(N)=[SH+]; 218.6
4-fluorophenyl: NC(=S)Nc1ccc(F)cc1; NC(=[SH+])Nc1ccc(F)cc1; 218.7
methoxymethyl: COCNC(N)=S; COCNC(N)=[SH+]; 219.1
cyclopropyl: NC(=S)NC1CC1; NC(=[SH+])NC1CC1; 220.3
ethyl: CCNC(N)=S; CCNC(N)=[SH+]; 220.3
dimethylamino: CN(C)NC(N)=S; CN(C)NC(N)=[SH+]; 220.9
dimethylphosphino: CP(C)NC(N)=S; CP(C)NC(N)=[SH+]; 220.9
isopropyl: CC(C)NC(N)=S; CC(C)NC(N)=[SH+]; 221.3
trimethylsilyl: C[Si](C)(C)NC(N)=S; C[Si](C)(C)NC(N)=[SH+]; 221.4
cyclobutyl: NC(=S)NC1CCC1; NC(=[SH+])NC1CCC1; 222.2
4-methylphenyl: Cc1ccc(NC(N)=S)cc1; Cc1ccc(NC(N)=[SH+])cc1; 222.2
aminomethyl: NCNC(N)=S; NCNC(N)=[SH+]; 222.5
4-aminophenyl: NC(=S)Nc1ccc(N)cc1; NC(=[SH+])Nc1ccc(N)cc1; 225.1

nitro: NCOC(=O)NC[N+](=O)[O-]; NCOC(=[OH+])NC[N+](=O)[O-]; 205.2
cyano: N#CCNC(=O)OCN; N#CCNC(=[OH+])OCN; 207.0
fluoro: NCOC(=O)NCF; NCOC(=[OH+])NCF; 207.7
chloro: NCOC(=O)NCCl; NCOC(=[OH+])NCCl; 208.3
methylsulfonyl: CS(=O)(=O)CNC(=O)OCN; CS(=O)(=O)CNC(=[OH+])OCN; 208.4
bromo: NCOC(=O)NCBr; NCOC(=[OH+])NCBr; 209.0
trifluoromethyl: NCOC(=O)NCC(F)(F)F; NCOC(=[OH+])NCC(F)(F)F; 209.4
hydroxy: NCOC(=O)NCO; NCOC(=[OH+])NCO; 210.9
mercapto: NCOC(=O)NCS; NCOC(=[OH+])NCS; 211.8
formyl: NCOC(=O)NCC=O; NCOC(=[OH+])NCC=O; 213.4
methylthio: CSCNC(=O)OCN; CSCNC(=[OH+])OCN; 213.8
ethynyl: C#CCNC(=O)OCN; C#CCNC(=[OH+])OCN; 214.3
methoxycarbonyl: COC(=O)CNC(=O)OCN; COC(=O)CNC(=[OH+])OCN; 214.9
methoxy: COCNC(=O)OCN; COCNC(=[OH+])OCN; 215.0
acetyl: CC(=O)CNC(=O)OCN; CC(=O)CNC(=[OH+])OCN; 215.8
H: CNC(=O)OCN; CNC(=[OH+])OCN; 215.8
carboxy: NCOC(=O)NCC(=O)O; NCOC(=[OH+])NCC(=O)O; 216.8
isopropyl: CC(C)CNC(=O)OCN; CC(C)CNC(=[OH+])OCN; 216.8
tert-butyl: CC(C)(C)CNC(=O)OCN; CC(C)(C)CNC(=[OH+])OCN; 217.0
vinyl: C=CCNC(=O)OCN; C=CCNC(=[OH+])OCN; 217.1
methyl: CCNC(=O)OCN; CCNC(=[OH+])OCN; 217.5
acetoxy: CC(=O)OCNC(=O)OCN; CC(=O)OCNC(=[OH+])OCN; 217.9
phenyl: NCOC(=O)NCc1ccccc1; NCOC(=[OH+])NCc1ccccc1; 218.1
ethyl: CCCNC(=O)OCN; CCCNC(=[OH+])OCN; 218.3
hydroxymethyl: NCOC(=O)NCCO; NCOC(=[OH+])NCCO; 218.7
cyclopropyl: NCOC(=O)NCC1CC1; NCOC(=[OH+])NCC1CC1; 219.0
benzyl: NCOC(=O)NCCc1ccccc1; NCOC(=[OH+])NCCc1ccccc1; 221.3
amino: NCNC(=O)OCN; NCNC(=[OH+])OCN; 221.3
carbamoyl: NCOC(=O)NCC(N)=O; NCOC(=[OH+])NCC(N)=O; 221.4
acetamido: CC(=O)NCNC(=O)OCN; CC(=O)NCNC(=[OH+])OCN; 225.7